Conformers of CC(=O)CN(C(=O)O)c1ccc(F)cc1, computed (gas phase, atoms numbered as in the SMILES, hydrogens last, ±0.1 kcal/mol)

| conformer | shape | relative energy (kcal/mol) |
| --- | --- | --- |
| 1 | C1-C2-C4-N5 -157°; C2-C4-N5-C6 68°; C4-N5-C6-O7 5°; N5-C6-O8-H21 179°; C4-N5-C9-C10 -122° | 0.00 |
| 2 | C1-C2-C4-N5 -174°; C2-C4-N5-C6 76°; C4-N5-C6-O7 8°; N5-C6-O8-H21 -179°; C4-N5-C9-C10 96° | 0.13 |
| 3 | C1-C2-C4-N5 -166°; C2-C4-N5-C6 72°; C4-N5-C6-O7 -176°; N5-C6-O8-H21 -180°; C4-N5-C9-C10 -137° | 1.16 |
| 4 | C1-C2-C4-N5 -29°; C2-C4-N5-C6 87°; C4-N5-C6-O7 4°; N5-C6-O8-H21 178°; C4-N5-C9-C10 42° | 1.24 |
| 5 | C1-C2-C4-N5 -23°; C2-C4-N5-C6 88°; C4-N5-C6-O7 -174°; N5-C6-O8-H21 179°; C4-N5-C9-C10 27° | 1.66 |